Calculated proton affinities of OOCC=CCc1ccccc1 (isolated molecules, 298.15 K, ±2 kJ/mol):

ion formed: atom | proton affinity (kJ/mol)
O[OH+]CC=CCc1ccccc1: O | 815.0
[OH2+]OCC=CCc1ccccc1: O | 793.9